## Computed conformers (isolated molecules, atoms numbered as in the SMILES, hydrogens last, ±0.004 eV)

### CS(=O)(=O)c1cccnc1OC(F)(F)F

conformer: shape, relative energy (eV)
- 1: C1-S2-C5-C6 -120°; N9-C10-O11-C12 -6°; C10-O11-C12-F13 -59°, 0.000
- 2: C1-S2-C5-C6 0°; N9-C10-O11-C12 -1°; C10-O11-C12-F13 -180°, 0.227

### CS(=O)(=O)c1ncccc1C(F)F

- 1: C1-S2-C5-N6 6°; C9-C10-C11-F12 -66°, 0.000
- 2: C1-S2-C5-N6 -85°; C9-C10-C11-F12 -5°, 0.055
- 3: C1-S2-C5-N6 19°; C9-C10-C11-F12 -101°, 0.236
- 4: C1-S2-C5-N6 -88°; C9-C10-C11-F12 130°, 0.321

### CS(=O)(=O)c1ncccc1CCO

- 1: C1-S2-C5-N6 -2°; C9-C10-C11-C12 83°; C10-C11-C12-O13 -64°; C11-C12-O13-H24 170°, 0.000
- 2: C1-S2-C5-N6 -3°; C9-C10-C11-C12 84°; C10-C11-C12-O13 -61°; C11-C12-O13-H24 85°, 0.018
- 3: C1-S2-C5-N6 18°; C9-C10-C11-C12 120°; C10-C11-C12-O13 -37°; C11-C12-O13-H24 95°; hydrogen bond O13-H···O4 2.17 Å, 0.029
- 4: C1-S2-C5-N6 -12°; C9-C10-C11-C12 92°; C10-C11-C12-O13 146°; C11-C12-O13-H24 -71°; hydrogen bond O13-H···O3 2.29 Å, 0.036

### C[S@](=O)c1cccnc1

- 1: C1-S2-C4-C5 107°, 0.000
- 2: C1-S2-C4-C5 -79°, 0.042

### C[S@](=O)c1cccnc1CC(=O)O

- 1: C1-S2-C4-C5 106°; N8-C9-C10-C11 -65°; C9-C10-C11-O12 -127°; C10-C11-O13-H22 -9°; hydrogen bond O13-H···N8 1.94 Å, 0.000
- 2: C1-S2-C4-C5 88°; N8-C9-C10-C11 -87°; C9-C10-C11-O12 -22°; C10-C11-O13-H22 178°, 0.029
- 3: C1-S2-C4-C5 104°; N8-C9-C10-C11 40°; C9-C10-C11-O12 148°; C10-C11-O13-H22 8°; hydrogen bond O13-H···N8 1.77 Å, 0.053
- 4: C1-S2-C4-C5 -80°; N8-C9-C10-C11 110°; C9-C10-C11-O12 -4°; C10-C11-O13-H22 -180°, 0.062

### C[S@](=O)c1cccnc1Cl

- 1: C1-S2-C4-C5 106°, 0.000
- 2: C1-S2-C4-C5 -113°, 0.237